Computed bond dissociation enthalpies (isolated molecules, 298.15 K, some bonds left out, ±1.9 kJ/mol)

CC(C)CC(Br)c1ccc(N)cc1:

{"bond": "C-Br", "radicals_formed": "CC(C)C[CH]c1ccc(N)cc1 + [Br]", "bond_dissociation_enthalpy_kj_per_mol": 248.0}
{"bond": "C-C", "radicals_formed": "[CH2]C(C)C + Nc1ccc([CH]Br)cc1", "bond_dissociation_enthalpy_kj_per_mol": 326.6}
{"bond": "C-C", "radicals_formed": "C[CH]C + [CH2]C(Br)c1ccc(N)cc1", "bond_dissociation_enthalpy_kj_per_mol": 360.2}
{"bond": "C-H", "radicals_formed": "CC(C)C[C](Br)c1ccc(N)cc1 + [H]", "bond_dissociation_enthalpy_kj_per_mol": 365.2}
{"bond": "C-C", "radicals_formed": "[CH3] + C[CH]CC(Br)c1ccc(N)cc1", "bond_dissociation_enthalpy_kj_per_mol": 368.8}
{"bond": "N-H", "radicals_formed": "CC(C)CC(Br)c1ccc([NH])cc1 + [H]", "bond_dissociation_enthalpy_kj_per_mol": 380.2}
{"bond": "C-H", "radicals_formed": "C[C](C)CC(Br)c1ccc(N)cc1 + [H]", "bond_dissociation_enthalpy_kj_per_mol": 401.4}
{"bond": "C-H", "radicals_formed": "[CH2]C(C)CC(Br)c1ccc(N)cc1 + [H]", "bond_dissociation_enthalpy_kj_per_mol": 425.2}
{"bond": "C-C", "radicals_formed": "CC(C)C[CH]Br + Nc1cc[c]cc1", "bond_dissociation_enthalpy_kj_per_mol": 429.4}
{"bond": "C-N", "radicals_formed": "CC(C)CC(Br)c1cc[c]cc1 + [NH2]", "bond_dissociation_enthalpy_kj_per_mol": 438.3}
{"bond": "C-H", "radicals_formed": "CC(C)CC(Br)c1[c]cc(N)cc1 + [H]", "bond_dissociation_enthalpy_kj_per_mol": 471.1}
{"bond": "C-H", "radicals_formed": "CC(C)CC(Br)c1c[c]c(N)cc1 + [H]", "bond_dissociation_enthalpy_kj_per_mol": 473.8}

CCC(Br)C(F)F:

{"bond": "C-Br", "radicals_formed": "CC[CH]C(F)F + [Br]", "bond_dissociation_enthalpy_kj_per_mol": 293.3}
{"bond": "C-C", "radicals_formed": "[CH3] + [CH2]C(Br)C(F)F", "bond_dissociation_enthalpy_kj_per_mol": 372.7}
{"bond": "C-C", "radicals_formed": "[CH2]C + FC(F)[CH]Br", "bond_dissociation_enthalpy_kj_per_mol": 379.0}
{"bond": "C-C", "radicals_formed": "CC[CH]Br + F[CH]F", "bond_dissociation_enthalpy_kj_per_mol": 386.3}
{"bond": "C-H", "radicals_formed": "C[CH]C(Br)C(F)F + [H]", "bond_dissociation_enthalpy_kj_per_mol": 404.0}
{"bond": "C-H", "radicals_formed": "CC[C](Br)C(F)F + [H]", "bond_dissociation_enthalpy_kj_per_mol": 410.4}
{"bond": "C-H", "radicals_formed": "CCC(Br)[C](F)F + [H]", "bond_dissociation_enthalpy_kj_per_mol": 417.1}
{"bond": "C-H", "radicals_formed": "[CH2]CC(Br)C(F)F + [H]", "bond_dissociation_enthalpy_kj_per_mol": 426.9}
{"bond": "C-F", "radicals_formed": "CCC(Br)[CH]F + [F]", "bond_dissociation_enthalpy_kj_per_mol": 490.4}

CCC(Br)C1CC1:

{"bond": "C-Br", "radicals_formed": "CC[CH]C1CC1 + [Br]", "bond_dissociation_enthalpy_kj_per_mol": 295.3}
{"bond": "C-C", "radicals_formed": "[CH2]C + Br[CH]C1CC1", "bond_dissociation_enthalpy_kj_per_mol": 364.5}
{"bond": "C-C", "radicals_formed": "[CH3] + [CH2]C(Br)C1CC1", "bond_dissociation_enthalpy_kj_per_mol": 368.9}
{"bond": "C-H", "radicals_formed": "C[CH]C(Br)C1CC1 + [H]", "bond_dissociation_enthalpy_kj_per_mol": 401.7}
{"bond": "C-H", "radicals_formed": "CC[C](Br)C1CC1 + [H]", "bond_dissociation_enthalpy_kj_per_mol": 401.8}
{"bond": "C-C", "radicals_formed": "CC[CH]Br + [CH]1CC1", "bond_dissociation_enthalpy_kj_per_mol": 414.3}
{"bond": "C-H", "radicals_formed": "[CH2]CC(Br)C1CC1 + [H]", "bond_dissociation_enthalpy_kj_per_mol": 425.8}
{"bond": "C-H", "radicals_formed": "CCC(Br)[C]1CC1 + [H]", "bond_dissociation_enthalpy_kj_per_mol": 437.0}
{"bond": "C-H", "radicals_formed": "CCC(Br)C1[CH]C1 + [H]", "bond_dissociation_enthalpy_kj_per_mol": 455.6}

CCC(Br)CC#N:

{"bond": "C-Br", "radicals_formed": "CC[CH]CC#N + [Br]", "bond_dissociation_enthalpy_kj_per_mol": 297.2}
{"bond": "C-C", "radicals_formed": "CC[CH]Br + [CH2]C#N", "bond_dissociation_enthalpy_kj_per_mol": 342.0}
{"bond": "C-C", "radicals_formed": "[CH3] + [CH2]C(Br)CC#N", "bond_dissociation_enthalpy_kj_per_mol": 372.0}
{"bond": "C-C", "radicals_formed": "[CH2]C + N#CC[CH]Br", "bond_dissociation_enthalpy_kj_per_mol": 379.5}
{"bond": "C-H", "radicals_formed": "CCC(Br)[CH]C#N + [H]", "bond_dissociation_enthalpy_kj_per_mol": 387.2}
{"bond": "C-H", "radicals_formed": "C[CH]C(Br)CC#N + [H]", "bond_dissociation_enthalpy_kj_per_mol": 405.4}
{"bond": "C-H", "radicals_formed": "CC[C](Br)CC#N + [H]", "bond_dissociation_enthalpy_kj_per_mol": 411.4}
{"bond": "C-H", "radicals_formed": "[CH2]CC(Br)CC#N + [H]", "bond_dissociation_enthalpy_kj_per_mol": 426.5}
{"bond": "C-C", "radicals_formed": "[CH2]C(Br)CC + [C]#N", "bond_dissociation_enthalpy_kj_per_mol": 492.2}

CCC(Br)CC1CC1:

{"bond": "C-Br", "radicals_formed": "CC[CH]CC1CC1 + [Br]", "bond_dissociation_enthalpy_kj_per_mol": 303.8}
{"bond": "C-C", "radicals_formed": "CC[CH]Br + [CH2]C1CC1", "bond_dissociation_enthalpy_kj_per_mol": 363.6}
{"bond": "C-C", "radicals_formed": "[CH3] + [CH2]C(Br)CC1CC1", "bond_dissociation_enthalpy_kj_per_mol": 367.8}
{"bond": "C-C", "radicals_formed": "[CH2]C + Br[CH]CC1CC1", "bond_dissociation_enthalpy_kj_per_mol": 373.3}
{"bond": "C-H", "radicals_formed": "CCC(Br)[CH]C1CC1 + [H]", "bond_dissociation_enthalpy_kj_per_mol": 395.8}
{"bond": "C-H", "radicals_formed": "C[CH]C(Br)CC1CC1 + [H]", "bond_dissociation_enthalpy_kj_per_mol": 400.6}
{"bond": "C-C", "radicals_formed": "[CH2]C(Br)CC + [CH]1CC1", "bond_dissociation_enthalpy_kj_per_mol": 405.2}
{"bond": "C-H", "radicals_formed": "CC[C](Br)CC1CC1 + [H]", "bond_dissociation_enthalpy_kj_per_mol": 409.1}
{"bond": "C-H", "radicals_formed": "[CH2]CC(Br)CC1CC1 + [H]", "bond_dissociation_enthalpy_kj_per_mol": 425.9}
{"bond": "C-H", "radicals_formed": "CCC(Br)C[C]1CC1 + [H]", "bond_dissociation_enthalpy_kj_per_mol": 445.1}
{"bond": "C-H", "radicals_formed": "CCC(Br)CC1[CH]C1 + [H]", "bond_dissociation_enthalpy_kj_per_mol": 455.6}

CCC(Br)CC1CO1:

{"bond": "C-Br", "radicals_formed": "CC[CH]CC1CO1 + [Br]", "bond_dissociation_enthalpy_kj_per_mol": 302.0}
{"bond": "C-C", "radicals_formed": "CC[CH]Br + [CH2]C1CO1", "bond_dissociation_enthalpy_kj_per_mol": 366.0}
{"bond": "C-C", "radicals_formed": "[CH3] + [CH2]C(Br)CC1CO1", "bond_dissociation_enthalpy_kj_per_mol": 369.2}
{"bond": "C-C", "radicals_formed": "[CH2]C + Br[CH]CC1CO1", "bond_dissociation_enthalpy_kj_per_mol": 375.0}
{"bond": "C-C", "radicals_formed": "[CH2]C(Br)CC + [CH]1CO1", "bond_dissociation_enthalpy_kj_per_mol": 395.1}
{"bond": "C-H", "radicals_formed": "CCC(Br)[CH]C1CO1 + [H]", "bond_dissociation_enthalpy_kj_per_mol": 400.1}
{"bond": "C-H", "radicals_formed": "C[CH]C(Br)CC1CO1 + [H]", "bond_dissociation_enthalpy_kj_per_mol": 401.3}
{"bond": "C-H", "radicals_formed": "CC[C](Br)CC1CO1 + [H]", "bond_dissociation_enthalpy_kj_per_mol": 408.6}
{"bond": "C-H", "radicals_formed": "[CH2]CC(Br)CC1CO1 + [H]", "bond_dissociation_enthalpy_kj_per_mol": 426.7}
{"bond": "C-H", "radicals_formed": "CCC(Br)C[C]1CO1 + [H]", "bond_dissociation_enthalpy_kj_per_mol": 431.9}
{"bond": "C-H", "radicals_formed": "CCC(Br)CC1[CH]O1 + [H]", "bond_dissociation_enthalpy_kj_per_mol": 434.0}

CCC(Br)Cc1ccccc1:

{"bond": "C-Br", "radicals_formed": "CC[CH]Cc1ccccc1 + [Br]", "bond_dissociation_enthalpy_kj_per_mol": 302.5}
{"bond": "C-C", "radicals_formed": "CC[CH]Br + [CH2]c1ccccc1", "bond_dissociation_enthalpy_kj_per_mol": 324.9}
{"bond": "C-H", "radicals_formed": "CCC(Br)[CH]c1ccccc1 + [H]", "bond_dissociation_enthalpy_kj_per_mol": 367.7}
{"bond": "C-C", "radicals_formed": "[CH3] + [CH2]C(Br)Cc1ccccc1", "bond_dissociation_enthalpy_kj_per_mol": 369.4}
{"bond": "C-C", "radicals_formed": "[CH2]C + Br[CH]Cc1ccccc1", "bond_dissociation_enthalpy_kj_per_mol": 374.3}
{"bond": "C-H", "radicals_formed": "C[CH]C(Br)Cc1ccccc1 + [H]", "bond_dissociation_enthalpy_kj_per_mol": 401.4}
{"bond": "C-H", "radicals_formed": "CC[C](Br)Cc1ccccc1 + [H]", "bond_dissociation_enthalpy_kj_per_mol": 408.2}
{"bond": "C-C", "radicals_formed": "[CH2]C(Br)CC + [c]1ccccc1", "bond_dissociation_enthalpy_kj_per_mol": 422.8}
{"bond": "C-H", "radicals_formed": "[CH2]CC(Br)Cc1ccccc1 + [H]", "bond_dissociation_enthalpy_kj_per_mol": 424.9}
{"bond": "C-H", "radicals_formed": "CCC(Br)Cc1[c]cccc1 + [H]", "bond_dissociation_enthalpy_kj_per_mol": 470.8}
{"bond": "C-H", "radicals_formed": "CCC(Br)Cc1c[c]ccc1 + [H]", "bond_dissociation_enthalpy_kj_per_mol": 471.2}
{"bond": "C-H", "radicals_formed": "CCC(Br)Cc1cc[c]cc1 + [H]", "bond_dissociation_enthalpy_kj_per_mol": 472.7}

CCC(Br)Cc1cccs1:

{"bond": "C-Br", "radicals_formed": "CC[CH]Cc1cccs1 + [Br]", "bond_dissociation_enthalpy_kj_per_mol": 299.6}
{"bond": "C-C", "radicals_formed": "CC[CH]Br + [CH2]c1cccs1", "bond_dissociation_enthalpy_kj_per_mol": 312.5}
{"bond": "C-H", "radicals_formed": "CCC(Br)[CH]c1cccs1 + [H]", "bond_dissociation_enthalpy_kj_per_mol": 353.2}
{"bond": "C-C", "radicals_formed": "[CH3] + [CH2]C(Br)Cc1cccs1", "bond_dissociation_enthalpy_kj_per_mol": 368.7}
{"bond": "C-C", "radicals_formed": "[CH2]C + Br[CH]Cc1cccs1", "bond_dissociation_enthalpy_kj_per_mol": 375.6}
{"bond": "C-H", "radicals_formed": "C[CH]C(Br)Cc1cccs1 + [H]", "bond_dissociation_enthalpy_kj_per_mol": 400.5}
{"bond": "C-H", "radicals_formed": "CC[C](Br)Cc1cccs1 + [H]", "bond_dissociation_enthalpy_kj_per_mol": 406.9}
{"bond": "C-H", "radicals_formed": "[CH2]CC(Br)Cc1cccs1 + [H]", "bond_dissociation_enthalpy_kj_per_mol": 423.7}
{"bond": "C-C", "radicals_formed": "[CH2]C(Br)CC + [c]1cccs1", "bond_dissociation_enthalpy_kj_per_mol": 443.0}
{"bond": "C-H", "radicals_formed": "CCC(Br)Cc1c[c]cs1 + [H]", "bond_dissociation_enthalpy_kj_per_mol": 481.4}
{"bond": "C-H", "radicals_formed": "CCC(Br)Cc1[c]ccs1 + [H]", "bond_dissociation_enthalpy_kj_per_mol": 481.8}
{"bond": "C-H", "radicals_formed": "CCC(Br)Cc1cc[c]s1 + [H]", "bond_dissociation_enthalpy_kj_per_mol": 490.9}